Calculated reaction thermochemistry (isolated molecules, 298.15 K, machine-learned potential, ±3 kJ/mol)

reaction	heat of reaction (kJ/mol)
COc1ccc(C2CSCS2)cc1 + ClCl -> ClCOc1ccc(C2CSCS2)cc1 + Cl	-126
COc1ccc(C2CSCS2)cc1 + OO -> COc1ccc(C2CS(=O)CS2)cc1 + O	-220
COc1ccc(C2CSCS2)cc1 + ClCl -> COc1ccc(C2CSCS2)c(Cl)c1 + Cl	-121
COc1ccc(C2CSCS2)cc1 + O[N+](=O)[O-] -> COc1ccc(C2CSCS2)c([N+](=O)[O-])c1 + O	-116
COc1ccc(C2CSCS2)cc1 + O[N+](=O)[O-] -> COc1ccc(C2CSCS2)cc1[N+](=O)[O-] + O	-104
COc1ccc(C2CSCS2)cc1 + ClCl -> COc1ccc(C2CSCS2)cc1Cl + Cl	-116
COc1ccc(C2CSCS2)cc1 + ClCl -> COc1ccc(C2CSC(Cl)S2)cc1 + Cl	-120
COc1ccc(C2CSCS2)cc1 + OO -> COc1ccc(C2CSCS2=O)cc1 + O	-221